## Geometry, computed (isolated molecules, Å, at the energy minimum)

39
C15H21F2N
C 2.00 1.29 1.08
H -1.43 -4.74 0.84
H 0.05 1.69 1.57
H -2.90 3.65 0.31
H -2.00 -0.39 -0.48
H 2.80 -4.12 1.06
H 1.73 -0.01 -1.05
C -2.31 1.58 0.32
H -1.47 0.91 -1.53
H -2.23 3.08 -1.20
H -0.63 -1.30 -2.20
H 2.62 -2.30 -0.59
C 0.49 -2.49 -0.82
F 2.39 2.24 1.98
F 2.90 1.36 0.05
H -1.61 -2.93 -0.82
H -0.02 -0.46 0.68
C -0.64 -3.19 -0.40
N 0.74 -0.03 -1.25
C 0.39 -1.34 -1.80
C 0.47 2.88 -0.17
H -0.72 3.82 1.34
C 1.83 -3.86 0.66
C 0.59 1.57 0.62
H 2.11 0.31 1.55
H -3.36 1.34 0.18
H -2.12 1.47 1.40
C -0.77 3.67 0.26
C 1.73 -2.84 -0.28
H 0.77 -5.34 1.79
H 1.05 -1.52 -2.64
H 0.44 2.66 -1.23
C -0.54 -4.21 0.53
C -0.03 0.35 -0.06
C 0.69 -4.55 1.07
C -2.10 3.03 -0.11
H -0.73 4.67 -0.19
C -1.49 0.58 -0.49
H 1.35 3.49 0.01

Structure: FC(F)[C@H]1CCCCC[C@H]1NCc1ccccc1

39
C15H21F2N
H -0.70 -0.39 -0.27
H -2.61 1.31 -2.31
H 0.98 0.97 -2.22
H -1.32 0.29 1.86
C 1.41 -0.64 1.39
H 0.57 -1.34 1.46
C 0.25 1.65 1.21
F 3.67 -0.71 0.70
H -0.44 1.75 -1.53
C -2.23 0.48 -2.90
H 0.25 1.91 3.91
H -0.89 -2.45 -5.01
H -3.25 -1.76 -5.23
H 2.26 -1.63 -0.36
H 0.08 -1.12 3.68
H 2.53 -1.02 3.17
H 1.05 -0.18 4.80
H 0.60 -1.28 -3.43
C 1.83 -0.26 2.81
H 1.87 0.94 0.01
C 0.97 0.51 0.47
C -0.00 0.78 -1.78
F 2.75 -2.59 1.31
C -0.43 -0.97 -3.53
H 0.99 2.26 1.74
C 0.66 -0.19 3.78
C -0.28 1.00 3.61
H 2.39 0.68 2.80
H -4.11 0.13 -3.88
C -2.60 -1.24 -4.55
H -1.11 0.88 4.31
H -1.60 1.97 2.25
C -0.90 0.09 -2.77
C 2.50 -1.41 0.68
N 0.20 -0.08 -0.62
H -0.18 2.30 0.45
C -0.82 1.21 2.20
C -3.08 -0.18 -3.79
C -1.27 -1.63 -4.42

Structure: FC(F)[C@H]1CCCCC[C@@H]1NCc1ccccc1